Electron affinities of radicals (calculated, gas phase, 298.15 K, machine-learned potential, ±2 kJ/mol)

{"radical": "N#C[CH]OC(=O)NCF", "anion": "N#C[CH-]OC(=O)NCF", "electron_affinity_kj_per_mol": 172.7}
{"radical": "N#CCOC(=O)[N]CF", "anion": "N#CCOC(=O)[N-]CF", "electron_affinity_kj_per_mol": 349.6}